## Calculated bond lengths and angles of C[Si](C)(C)[C@@]1(/C=N/O)CCCCCO1 (gas phase, atoms numbered as in the SMILES, hydrogens last)

bond: length (Å)
C1-Si2: 1.867
Si2-C3: 1.865
Si2-C4: 1.866
Si2-C5: 1.923
C5-C6: 1.498
C6=N7: 1.274
N7-O8: 1.408
C5-C9: 1.539
C9-C10: 1.530
C10-C11: 1.528
C11-C12: 1.523
C12-C13: 1.516
C13-O14: 1.426
O14-C5: 1.433

angle: value (degrees)
C1-Si2-C3: 110.3
C1-Si2-C4: 110.2
C1-Si2-C5: 108.6
C3-Si2-C4: 109.8
C3-Si2-C5: 107.8
C4-Si2-C5: 110.1
Si2-C5-C6: 106.9
Si2-C5-C9: 112.5
Si2-C5-O14: 103.0
C6-C5-C9: 112.1
C6-C5-O14: 108.3
C9-C5-O14: 113.4
C5-C6-N7: 121.6
C6-N7-O8: 110.4